# Geometry and vibrations, calculated (isolated molecules, Å, at the energy minimum)

## O=C(O)[C@H]1CN[C@@H](B(O)OC(F)F)O1, C5H8BF2NO5

22
O=C(O)[C@H]1CN[C@@H](B(O)OC(F)F)O1
C 1.8917 0.6185 0.6381
H 1.2738 2.7432 0.4418
O -2.4089 -1.3900 0.4974
H 0.0914 -0.8708 -1.4065
O -0.7970 -1.2165 -1.2151
O 3.3794 1.3745 -1.0421
H -0.4434 1.4523 -0.3895
O 1.0692 -0.4880 0.8884
C 2.2722 0.6557 -0.8259
H 3.5276 1.3900 -1.9970
H -2.6684 -2.7187 -1.0498
F -3.9295 -2.9601 0.4719
C -3.2145 -2.1395 -0.3108
H 1.0511 2.0185 2.0466
O 1.6356 0.1489 -1.7193
H -0.5875 -0.1084 2.0527
C -0.3213 -0.0250 0.9986
F -4.0866 -1.3320 -0.9454
B -1.2052 -0.9265 0.0320
C 1.0046 1.8348 0.9743
N -0.3284 1.3704 0.6143
H 2.7940 0.5689 1.2453

Vibrational wavenumbers, cm⁻¹: 23, 42, 72, 81, 101, 139, 164, 204, 243, 249, 301, 330, 430, 464, 531, 591, 607, 627, 650, 686, 717, 743, 787, 806, 833, 874, 886, 927, 966, 1004, 1073, 1106, 1117, 1134, 1149, 1164, 1183, 1187, 1234, 1255, 1297, 1321, 1328, 1352, 1404, 1414, 1432, 1436, 1475, 1501, 1515, 1795, 3067, 3075, 3101, 3144, 3149, 3503, 3616, 3761
Zero-point energy: 420.8 kJ/mol
Entropy at 298.15 K (vibrations below 60 cm^-1 counted as 60): 479.4 J/(mol K)
Rotational constants (GHz): 1.738, 0.314, 0.295

## C=C[C@H]1C[C@H]2CSCS[C@@H]2[C@H](C)C[C@@H]1C#Cc1nn[nH]c1C(F)F, C17H21F2N3S2

45
C=C[C@H]1C[C@H]2CSCS[C@@H]2[C@H](C)C[C@@H]1C#Cc1nn[nH]c1C(F)F
C 2.4460 -2.0083 4.0325
C 1.2997 0.3629 -3.8517
H -3.7312 -1.2294 -4.4474
C -0.7450 1.2221 2.9492
H 0.3426 2.4735 1.6736
H -1.1831 1.5880 -3.5253
C -1.2999 1.6290 -0.4757
C -1.0094 0.7208 -2.8817
H -0.7325 2.4906 -0.8402
H -2.1245 2.0400 0.1125
S -3.9631 0.9522 -3.5865
C -3.2887 -0.7114 -3.5996
H 2.3609 0.5188 -3.6605
C 1.5633 -0.5452 0.8766
H 1.1676 -0.6702 -4.1735
C 2.0716 -1.3112 1.6603
H 0.1648 -1.1651 -1.4446
H -1.3337 0.3214 3.0718
C 2.6199 -2.1358 2.6743
N 3.7483 -3.7481 3.5888
H -3.9604 1.3538 -1.2086
N 3.1599 -3.0266 4.5523
H -1.0194 -0.1155 0.7330
C 0.4934 0.6552 -2.5884
H 1.8438 -0.7359 -1.6585
C -0.4530 0.7904 0.4930
C 1.6696 -1.0212 4.8157
C -1.9093 0.8449 -1.6456
H 0.7745 1.6614 -2.2612
H -3.0921 2.5822 -2.1315
H 3.2978 -3.2743 5.5169
N 3.4275 -3.2192 2.4470
C 0.9111 0.3490 -0.0804
H -2.1184 -0.1645 -1.2796
C -3.2426 1.5072 -2.0144
C 0.8554 -0.3187 -1.4625
H 1.2880 -0.2224 4.1828
F 0.6213 -1.6228 5.4409
C -0.2448 1.5633 1.7625
F 2.4437 -0.4852 5.7979
S -1.4939 -0.7548 -3.8508
H 0.9976 1.0126 -4.6732
H 1.5340 1.2470 -0.1759
H -0.5856 1.8359 3.8248
H -3.5714 -1.2364 -2.6893

Vibrational wavenumbers, cm⁻¹: 9, 16, 24, 32, 55, 71, 75, 85, 97, 132, 136, 179, 182, 192, 204, 218, 228, 253, 256, 274, 281, 317, 329, 334, 358, 374, 401, 403, 435, 477, 493, 504, 513, 521, 554, 582, 594, 614, 632, 685, 695, 721, 740, 753, 756, 782, 817, 827, 847, 857, 896, 902, 940, 954, 969, 998, 1018, 1021, 1026, 1039, 1062, 1073, 1082, 1086, 1092, 1101, 1108, 1129, 1138, 1151, 1157, 1170, 1186, 1194, 1195, 1221, 1234, 1244, 1259, 1275, 1290, 1307, 1316, 1318, 1326, 1334, 1350, 1358, 1362, 1379, 1382, 1384, 1389, 1399, 1408, 1418, 1434, 1456, 1461, 1480, 1492, 1495, 1502, 1510, 1526, 1635, 1690, 2309, 2994, 3009, 3020, 3022, 3026, 3034, 3034, 3040, 3043, 3063, 3065, 3087, 3094, 3113, 3114, 3122, 3126, 3132, 3138, 3228, 3656
Zero-point energy: 949.3 kJ/mol
Entropy at 298.15 K (vibrations below 60 cm^-1 counted as 60): 677.9 J/(mol K)
Rotational constants (GHz): 0.408, 0.084, 0.076

## C[C@]1(F)CNCN[C@@H]1/N=C(/c1ccc(CO)c(C(N)=O)n1)C(F)F, C14H18F3N5O2

42
C[C@]1(F)CNCN[C@@H]1/N=C(/c1ccc(CO)c(C(N)=O)n1)C(F)F
H 5.0941 -0.7728 -1.8956
H 3.1309 0.1784 -3.8413
C 3.4637 -0.5576 -3.1053
H 1.6439 -2.1825 -0.6291
H 1.7640 1.2654 -2.0599
C -2.6458 -0.2843 2.9339
C -3.0598 0.3556 1.7582
C 2.0821 0.5106 -1.3327
H 0.5623 -0.8000 1.9088
H 3.3863 -1.9064 -0.6208
H 2.6579 -2.8827 -1.9026
N -2.2482 0.5744 0.7212
C -0.8098 0.9240 -1.6746
F -1.3508 2.1573 -1.4871
H -5.1954 -0.9767 3.3334
N 3.2987 1.0126 -0.7189
H 3.5479 0.4132 0.0588
C -0.9839 0.1674 0.7814
H -2.9215 -0.9433 4.9298
O -4.5601 -1.4600 3.8789
C -0.1219 0.4552 -0.3990
C -3.5353 -0.5279 4.1313
H 3.6768 -1.4837 -3.6380
O -5.3774 0.6278 2.3397
C -1.3162 -0.7055 2.9715
H -3.8434 1.7167 -0.1784
F -1.8090 0.0742 -2.0027
F 1.1610 -1.0041 -2.8936
H -3.9472 0.4228 4.4776
N -4.6156 1.6253 0.4594
C 2.3158 -0.7898 -2.1228
C -4.4639 0.8702 1.5592
C 4.3856 1.1276 -1.6789
H 4.1232 1.9270 -2.3752
N 1.1323 0.2861 -0.2682
H -5.5346 1.9520 0.2280
H -0.9509 -1.2101 3.8563
C 2.5120 -2.0148 -1.2612
N 4.6730 -0.0562 -2.4729
C -0.4704 -0.4879 1.8990
H -0.1357 0.9772 -2.5212
H 5.2851 1.4253 -1.1463

Vibrational wavenumbers, cm⁻¹: 11, 33, 47, 52, 57, 76, 94, 97, 135, 144, 149, 174, 187, 211, 217, 227, 251, 263, 278, 309, 338, 354, 372, 381, 383, 402, 426, 455, 463, 476, 494, 514, 536, 562, 574, 608, 633, 643, 658, 663, 703, 705, 710, 749, 758, 770, 790, 835, 843, 872, 907, 924, 943, 966, 976, 994, 1006, 1027, 1078, 1085, 1099, 1102, 1114, 1127, 1135, 1140, 1148, 1165, 1172, 1179, 1224, 1228, 1245, 1251, 1295, 1300, 1340, 1354, 1359, 1362, 1380, 1385, 1386, 1397, 1402, 1423, 1427, 1443, 1454, 1480, 1483, 1491, 1495, 1497, 1501, 1505, 1506, 1595, 1613, 1632, 1714, 1743, 3013, 3036, 3040, 3047, 3052, 3096, 3102, 3128, 3128, 3147, 3170, 3183, 3226, 3520, 3526, 3579, 3715, 3732
Zero-point energy: 875.2 kJ/mol
Entropy at 298.15 K (vibrations below 60 cm^-1 counted as 60): 652.6 J/(mol K)
Rotational constants (GHz): 0.535, 0.115, 0.105

## O=C(CBr)C(=O)CBr, C4H4Br2O2

12
O=C(CBr)C(=O)CBr
C -0.0799 0.8044 0.1649
O 1.1871 -0.7681 -1.0930
C 0.5792 -1.5114 1.0972
C 0.6095 -0.5502 -0.0559
H 0.3323 1.5377 -1.8189
Br -1.9961 0.6915 -1.8393
Br -1.2157 -2.2450 1.1696
O -0.2436 1.2194 1.2864
C -0.4498 1.5753 -1.0695
H 0.7465 -1.0112 2.0441
H -0.7371 2.5865 -0.8110
H 1.2675 -2.3290 0.9254

Vibrational wavenumbers, cm⁻¹: 31, 45, 71, 117, 135, 244, 355, 415, 486, 534, 606, 647, 713, 803, 900, 918, 1038, 1122, 1185, 1226, 1238, 1336, 1456, 1458, 1766, 1773, 3123, 3123, 3207, 3208
Zero-point energy: 199.1 kJ/mol
Entropy at 298.15 K (vibrations below 60 cm^-1 counted as 60): 411.2 J/(mol K)
Rotational constants (GHz): 1.387, 0.534, 0.462